**Conformers of N/N=C/S (computed, gas phase, atoms numbered as in the SMILES, hydrogens last, machine-learned potential, ±0.1 kcal/mol)**

conformer	shape	ΔE (kcal/mol)
1	H5-N1-N2-C3 33°; N2-C3-S4-H8 -1°	0.00
2	H5-N1-N2-C3 -154°; N2-C3-S4-H8 -178°	0.88